Conformers (calculated, isolated molecules, atoms numbered as in the SMILES, hydrogens last, machine-learned potential, ±0.004 eV)

CC(=O)[C@H](F)Cc1ccc(C)cc1

| conformer | shape | energy above the lowest (eV) |
| --- | --- | --- |
| 1 | C1-C2-C4-F5 12°; C2-C4-C6-C7 56°; C4-C6-C7-C8 -96° | 0.000 |
| 2 | C1-C2-C4-F5 5°; C2-C4-C6-C7 -174°; C4-C6-C7-C8 93° | 0.060 |
| 3 | C1-C2-C4-F5 32°; C2-C4-C6-C7 -65°; C4-C6-C7-C8 95° | 0.115 |
| 4 | C1-C2-C4-F5 -50°; C2-C4-C6-C7 -85°; C4-C6-C7-C8 -85° | 0.133 |
| 5 | C1-C2-C4-F5 -50°; C2-C4-C6-C7 -84°; C4-C6-C7-C8 -85° | 0.133 |

CC(=O)[C@H](F)Cc1ccncc1

| conformer | shape | energy above the lowest (eV) |
| --- | --- | --- |
| 1 | C1-C2-C4-F5 8°; C2-C4-C6-C7 57°; C4-C6-C7-C8 83° | 0.000 |
| 2 | C1-C2-C4-F5 1°; C2-C4-C6-C7 -172°; C4-C6-C7-C8 -88° | 0.051 |
| 3 | C1-C2-C4-F5 -47°; C2-C4-C6-C7 -84°; C4-C6-C7-C8 -81° | 0.117 |
| 4 | C1-C2-C4-F5 -50°; C2-C4-C6-C7 -83°; C4-C6-C7-C8 -83° | 0.117 |

CC(=O)C[C@H](F)C(=O)O

| conformer | shape | energy above the lowest (eV) |
| --- | --- | --- |
| 1 | C1-C2-C4-C5 -173°; C2-C4-C5-F6 65°; C4-C5-C7-O8 -54°; C5-C7-O9-H16 -11° | 0.000 |
| 2 | C1-C2-C4-C5 -143°; C2-C4-C5-F6 -170°; C4-C5-C7-O8 -13°; C5-C7-O9-H16 179° | 0.005 |
| 3 | C1-C2-C4-C5 -156°; C2-C4-C5-F6 -173°; C4-C5-C7-O8 2°; C5-C7-O9-H16 -179° | 0.007 |
| 4 | C1-C2-C4-C5 164°; C2-C4-C5-F6 -73°; C4-C5-C7-O8 -55°; C5-C7-O9-H16 -1° | 0.008 |
| 5 | C1-C2-C4-C5 -133°; C2-C4-C5-F6 -162°; C4-C5-C7-O8 -40°; C5-C7-O9-H16 -5° | 0.029 |

CC(=O)C[C@H](F)C(F)(F)F

| conformer | shape | energy above the lowest (eV) |
| --- | --- | --- |
| 1 | C1-C2-C4-C5 158°; C2-C4-C5-F6 -73°; C4-C5-C7-F8 56° | 0.000 |
| 2 | C1-C2-C4-C5 -158°; C2-C4-C5-F6 -155°; C4-C5-C7-F8 63° | 0.037 |
| 3 | C1-C2-C4-C5 -39°; C2-C4-C5-F6 -59°; C4-C5-C7-F8 178° | 0.082 |
| 4 | C1-C2-C4-C5 -62°; C2-C4-C5-F6 64°; C4-C5-C7-F8 -58° | 0.122 |
| 5 | C1-C2-C4-C5 47°; C2-C4-C5-F6 -170°; C4-C5-C7-F8 178° | 0.125 |

CC(=O)C[C@H](F)C(F)F

| conformer | shape | energy above the lowest (eV) |
| --- | --- | --- |
| 1 | C1-C2-C4-C5 158°; C2-C4-C5-F6 -75°; C4-C5-C7-F8 -67° | 0.000 |
| 2 | C1-C2-C4-C5 178°; C2-C4-C5-F6 -170°; C4-C5-C7-F8 58° | 0.028 |
| 3 | C1-C2-C4-C5 157°; C2-C4-C5-F6 -73°; C4-C5-C7-F8 -176° | 0.039 |
| 4 | C1-C2-C4-C5 -146°; C2-C4-C5-F6 -157°; C4-C5-C7-F8 -59° | 0.043 |
| 5 | C1-C2-C4-C5 -151°; C2-C4-C5-F6 -156°; C4-C5-C7-F8 -169° | 0.068 |

CC(=O)C[C@H](F)CC(=O)O

| conformer | shape | energy above the lowest (eV) |
| --- | --- | --- |
| 1 | C1-C2-C4-C5 -160°; C2-C4-C5-F6 178°; C4-C5-C7-C8 51°; C5-C7-C8-O9 -60°; C7-C8-O10-H19 179° | 0.000 |
| 2 | C1-C2-C4-C5 -103°; C2-C4-C5-F6 61°; C4-C5-C7-C8 -69°; C5-C7-C8-O9 -6°; C7-C8-O10-H19 180° | 0.023 |
| 3 | C1-C2-C4-C5 176°; C2-C4-C5-F6 -170°; C4-C5-C7-C8 -174°; C5-C7-C8-O9 25°; C7-C8-O10-H19 -178° | 0.033 |